Tautomeric equilibria (calculated, isolated molecules, 298.15 K, machine-learned potential, ±0.6 kcal/mol)

| tautomer A | tautomer B | ΔH (A to B) (kcal/mol) | ΔG (A to B) (kcal/mol) |
| --- | --- | --- | --- |
| CSC=C(O)c1cccc(C=O)c1 | CSCC(=O)c1cccc(C=O)c1 | -6.1 | -6.0 |
| CSC=C(O)c1cccc(Cl)c1 | CSCC(=O)c1cccc(Cl)c1 | -6.1 | -6.0 |
| CSC=C(O)c1cccc(F)c1 | CSCC(=O)c1cccc(F)c1 | -6.2 | -6.2 |
| CSC=C(O)c1cccc(N=C(C)O)c1 | CSCC(=O)c1cccc(NC(C)=O)c1 | -17.4 | -17.8 |
| CSCC(=O)c1cccc(N=C(C)O)c1 | CSCC(=O)c1cccc(NC(C)=O)c1 | -9.7 | -10.2 |
| CSC=C(O)c1cccc(NC(C)=O)c1 | CSCC(=O)c1cccc(NC(C)=O)c1 | -6.5 | -6.5 |
| C=C(O)Nc1cccc(C(=O)CSC)c1 | CSCC(=O)c1cccc(NC(C)=O)c1 | -24.8 | -25.4 |
| CSC=C(O)c1cccc(S(C)(=O)=O)c1 | CSCC(=O)c1cccc(S(C)(=O)=O)c1 | -6.4 | -6.2 |
| CSCC(=O)C1=CC=CC(=S)C1 | CSCC(=O)c1cccc(S)c1 | -24.0 | -23.9 |
| CSC=C(O)C1=CC=CC(=S)C1 | CSCC(=O)c1cccc(S)c1 | -28.5 | -28.6 |
| CSC=C(O)c1cccc(S)c1 | CSCC(=O)c1cccc(S)c1 | -6.4 | -6.3 |
| CSC=C(O)c1cccc(SC)c1 | CSCC(=O)c1cccc(SC)c1 | -6.7 | -6.6 |
| CSC=C(O)c1cccc([N+](=O)[O-])c1 | CSCC(=O)c1cccc([N+](=O)[O-])c1 | -5.8 | -5.7 |
| CSC=C(O)c1ccccc1 | CSCC(=O)c1ccccc1 | -6.5 | -6.5 |
| CSc1cccc(C(=O)C=C(O)O)c1 | CSc1cccc(C(=O)CC(=O)O)c1 | -4.1 | -4.9 |
| CSc1cccc(C(O)=CC(=O)O)c1 | CSc1cccc(C(=O)CC(=O)O)c1 | 2.2 | 1.5 |
| CSc1cccc(C(O)=CC(F)(F)F)c1 | CSc1cccc(C(=O)CC(F)(F)F)c1 | -9.3 | -9.3 |
| CSc1cccc(C(O)=CC(N)=O)c1 | CSc1cccc(C(=O)CC(N)=O)c1 | 0.3 | 0.5 |
| CSc1cccc(C(=O)C=C(N)O)c1 | CSc1cccc(C(=O)CC(N)=O)c1 | -5.2 | -5.3 |
| CSc1cccc(C(O)=CC(=N)O)c1 | CSc1cccc(C(=O)CC(N)=O)c1 | -13.9 | -14.8 |
| CSc1cccc(C(=O)CC(=N)O)c1 | CSc1cccc(C(=O)CC(N)=O)c1 | -13.7 | -13.9 |